**Conformers (calculated, isolated molecules, atoms numbered as in the SMILES, hydrogens last, from a machine-learned potential, ±0.1 kcal/mol)**

CC(=O)Nc1cccc(NCC#N)c1:

conformer: shape | ΔE (kcal/mol)
- 1: C1-C2-N4-C5 -176°; C2-N4-C5-C6 170°; C8-C9-N10-C11 160°; C9-N10-C11-C12 -62° | 0.00
- 2: C1-C2-N4-C5 -176°; C2-N4-C5-C6 175°; C8-C9-N10-C11 -19°; C9-N10-C11-C12 -61° | 0.10
- 3: C1-C2-N4-C5 177°; C2-N4-C5-C6 -176°; C8-C9-N10-C11 164°; C9-N10-C11-C12 -173° | 0.54
- 4: C1-C2-N4-C5 176°; C2-N4-C5-C6 -174°; C8-C9-N10-C11 20°; C9-N10-C11-C12 173° | 1.17
- 5: C1-C2-N4-C5 175°; C2-N4-C5-C6 -163°; C8-C9-N10-C11 166°; C9-N10-C11-C12 84° | 1.48

CC(=O)Nc1cccc(NCC(=O)O)c1:

- 1: C1-C2-N4-C5 -177°; C2-N4-C5-C6 180°; C8-C9-N10-C11 164°; C9-N10-C11-C12 -163°; N10-C11-C12-O13 11° | 0.00
- 2: C1-C2-N4-C5 177°; C2-N4-C5-C6 -175°; C8-C9-N10-C11 18°; C9-N10-C11-C12 164°; N10-C11-C12-O13 -9° | 0.59
- 3: C1-C2-N4-C5 177°; C2-N4-C5-C6 -176°; C8-C9-N10-C11 26°; C9-N10-C11-C12 -89°; N10-C11-C12-O13 165° | 1.16
- 4: C1-C2-N4-C5 -177°; C2-N4-C5-C6 -2°; C8-C9-N10-C11 -20°; C9-N10-C11-C12 -162°; N10-C11-C12-O13 11° | 1.28
- 5: C1-C2-N4-C5 178°; C2-N4-C5-C6 -176°; C8-C9-N10-C11 -20°; C9-N10-C11-C12 -65°; N10-C11-C12-O13 -20° | 1.47

CC(=O)Nc1cccc(NCC2CC2)c1:

- 1: C1-C2-N4-C5 -176°; C2-N4-C5-C6 173°; C8-C9-N10-C11 -19°; C9-N10-C11-C12 -173°; N10-C11-C12-C13 82° | 0.00
- 2: C1-C2-N4-C5 179°; C2-N4-C5-C6 -175°; C8-C9-N10-C11 160°; C9-N10-C11-C12 -65°; N10-C11-C12-C13 -151° | 0.35
- 3: C1-C2-N4-C5 177°; C2-N4-C5-C6 -176°; C8-C9-N10-C11 166°; C9-N10-C11-C12 -170°; N10-C11-C12-C13 -148° | 0.57
- 4: C1-C2-N4-C5 175°; C2-N4-C5-C6 -172°; C8-C9-N10-C11 25°; C9-N10-C11-C12 65°; N10-C11-C12-C13 83° | 0.61
- 5: C1-C2-N4-C5 -177°; C2-N4-C5-C6 -3°; C8-C9-N10-C11 162°; C9-N10-C11-C12 -172°; N10-C11-C12-C13 152° | 0.74